Conformers, computed (isolated molecules, atoms numbered as in the SMILES, hydrogens last, from a machine-learned potential, ±0.004 eV)

CP(C)C1([C@@H](O)c2cccnn2)CCCC1

conformer	shape	energy above the lowest (eV)
1	C1-P2-C4-C5 90°; P2-C4-C5-O6 -178°; C4-C5-O6-H24 92°; C4-C5-C7-C8 96°; hydrogen bond O6-H···N12 2.14 Å	0.000
2	C1-P2-C4-C5 171°; P2-C4-C5-O6 52°; C4-C5-O6-H24 -34°; C4-C5-C7-C8 -96°	0.010
3	C1-P2-C4-C5 -170°; P2-C4-C5-O6 74°; C4-C5-O6-H24 95°; C4-C5-C7-C8 92°; hydrogen bond O6-H···N12 2.08 Å	0.040
4	C1-P2-C4-C5 -42°; P2-C4-C5-O6 72°; C4-C5-O6-H24 98°; C4-C5-C7-C8 90°; hydrogen bond O6-H···N12 2.05 Å	0.051
5	C1-P2-C4-C5 -95°; P2-C4-C5-O6 -62°; C4-C5-O6-H24 42°; C4-C5-C7-C8 -104°	0.057

CP(C)[C@@]1([C@@H](O)c2nnon2)[C@@H]2CC[C@@H](C#N)C[C@H]2N1C(F)F

conformer	shape	energy above the lowest (eV)
1	C1-P2-C4-C5 -66°; P2-C4-C5-O6 -170°; C4-C5-O6-H31 69°; C4-C5-C7-N8 108°; C19-N20-C21-F22 71°; C4 on C12 equatorial; C16 on C15 equatorial; N20 on C19 equatorial	0.000
2	C1-P2-C4-C5 58°; P2-C4-C5-O6 -83°; C4-C5-O6-H31 71°; C4-C5-C7-N8 69°; C19-N20-C21-F22 177°; C4 on C12 equatorial; C16 on C15 equatorial; N20 on C19 equatorial	0.097
3	C1-P2-C4-C5 -71°; P2-C4-C5-O6 -172°; C4-C5-O6-H31 76°; C4-C5-C7-N8 87°; C19-N20-C21-F22 -57°; C4 on C12 equatorial; C16 on C15 equatorial; N20 on C19 equatorial	0.116
4	C1-P2-C4-C5 -172°; P2-C4-C5-O6 179°; C4-C5-O6-H31 66°; C4-C5-C7-N8 -72°; C19-N20-C21-F22 -44°	0.131
5	C1-P2-C4-C5 -70°; P2-C4-C5-O6 -64°; C4-C5-O6-H31 -157°; C4-C5-C7-N8 67°; C19-N20-C21-F22 72°; C4 on C12 equatorial; C16 on C15 equatorial; N20 on C19 equatorial	0.173